**Computed reaction enthalpies from bond strengths (isolated molecules, 298.15 K, bond dissociation enthalpies in kcal/mol, from a machine-learned potential, ±0.6 kcal/mol)**

C=CCNC(=O)NCNC(C)=O + chloromethane, CCl → propene, C=CC + CC(=O)NCNC(=O)NCCl: ΔH -2.9 kcal/mol
  broken: C-C in C=CCNC(=O)NCNC(C)=O 94.1, C-Cl in chloromethane, CCl 83.6
  formed: C-C in propene, C=CC 101.1, C-Cl in CC(=O)NCNC(=O)NCCl 79.5